Conformers (calculated, isolated molecules, atoms numbered as in the SMILES, hydrogens last, from a machine-learned potential, ±0.4 kJ/mol)

O=C(O)C[C@@H](O)CF:

{"conformer": "1", "shape": "O1-C2-O3-H9 -1°; O1-C2-C4-C5 -13°; C2-C4-C5-O6 62°; C4-C5-O6-H13 -62°; C4-C5-C7-F8 60°; hydrogen bond O6-H···O1 2.10 Å", "energy_above_the_lowest_kj_per_mol": 0.0}
{"conformer": "2", "shape": "O1-C2-O3-H9 0°; O1-C2-C4-C5 1°; C2-C4-C5-O6 169°; C4-C5-O6-H13 173°; C4-C5-C7-F8 -176°", "energy_above_the_lowest_kj_per_mol": 5.8}
{"conformer": "3", "shape": "O1-C2-O3-H9 -1°; O1-C2-C4-C5 44°; C2-C4-C5-O6 -56°; C4-C5-O6-H13 43°; C4-C5-C7-F8 -53°; hydrogen bond O6-H···O1 1.95 Å", "energy_above_the_lowest_kj_per_mol": 6.4}
{"conformer": "4", "shape": "O1-C2-O3-H9 1°; O1-C2-C4-C5 11°; C2-C4-C5-O6 -60°; C4-C5-O6-H13 61°; C4-C5-C7-F8 168°; hydrogen bond O6-H···O1 2.12 Å", "energy_above_the_lowest_kj_per_mol": 10.3}
{"conformer": "5", "shape": "O1-C2-O3-H9 0°; O1-C2-C4-C5 138°; C2-C4-C5-O6 74°; C4-C5-O6-H13 -56°; C4-C5-C7-F8 63°", "energy_above_the_lowest_kj_per_mol": 10.9}

CN(C)C/N=C/C(N)=O:

{"conformer": "1", "shape": "C1-N2-C4-N5 64°; N2-C4-N5-C6 126°; N5-C6-C7-N8 1°; C6-C7-N8-H19 -2°", "energy_above_the_lowest_kj_per_mol": 0.0}
{"conformer": "2", "shape": "C1-N2-C4-N5 171°; N2-C4-N5-C6 134°; N5-C6-C7-N8 2°; C6-C7-N8-H19 -3°", "energy_above_the_lowest_kj_per_mol": 5.9}
{"conformer": "3", "shape": "C1-N2-C4-N5 -67°; N2-C4-N5-C6 -130°; N5-C6-C7-N8 0°; C6-C7-N8-H19 -179°", "energy_above_the_lowest_kj_per_mol": 6.2}

COC(=O)[C@@H]1OCCCC[C@@H]2CN[C@@H](C)C[C@@H]21:

{"conformer": "1", "shape": "C1-O2-C3-O4 0°; O2-C3-C5-O6 -26°; C10 on C11 axial; C15 on C14 axial; C5 on C17 equatorial", "energy_above_the_lowest_kj_per_mol": 0.0}
{"conformer": "2", "shape": "C1-O2-C3-O4 0°; O2-C3-C5-O6 178°; C10 on C11 axial; C15 on C14 axial; C5 on C17 equatorial", "energy_above_the_lowest_kj_per_mol": 0.6}
{"conformer": "3", "shape": "C1-O2-C3-O4 0°; O2-C3-C5-O6 -20°; C10 on C11 axial; C15 on C14 axial; C5 on C17 equatorial", "energy_above_the_lowest_kj_per_mol": 3.9}
{"conformer": "4", "shape": "C1-O2-C3-O4 0°; O2-C3-C5-O6 -23°; C10 on C11 axial; C15 on C14 axial; C5 on C17 equatorial", "energy_above_the_lowest_kj_per_mol": 4.4}
{"conformer": "5", "shape": "C1-O2-C3-O4 0°; O2-C3-C5-O6 -177°; C10 on C11 axial; C15 on C14 axial; C5 on C17 equatorial", "energy_above_the_lowest_kj_per_mol": 5.2}

COC(=O)[C@@H]1OCCCC[C@@H]2CN[C@@H](C)C[C@H]21:

{"conformer": "1", "shape": "C1-O2-C3-O4 -3°; O2-C3-C5-O6 -86°; C10 on C11 equatorial; C15 on C14 equatorial; C5 on C17 equatorial", "energy_above_the_lowest_kj_per_mol": 0.0}
{"conformer": "2", "shape": "C1-O2-C3-O4 2°; O2-C3-C5-O6 67°; C10 on C11 equatorial; C15 on C14 equatorial; C5 on C17 equatorial", "energy_above_the_lowest_kj_per_mol": 0.2}
{"conformer": "3", "shape": "C1-O2-C3-O4 1°; O2-C3-C5-O6 57°; C10 on C11 equatorial; C15 on C14 equatorial; C5 on C17 equatorial", "energy_above_the_lowest_kj_per_mol": 7.7}
{"conformer": "4", "shape": "C1-O2-C3-O4 2°; O2-C3-C5-O6 -133°; C10 on C11 equatorial; C15 on C14 equatorial; C5 on C17 equatorial", "energy_above_the_lowest_kj_per_mol": 9.5}
{"conformer": "5", "shape": "C1-O2-C3-O4 1°; O2-C3-C5-O6 82°; C10 on C11 equatorial; C15 on C14 equatorial; C5 on C17 equatorial", "energy_above_the_lowest_kj_per_mol": 16.5}